Calculated positions (Å), relaxed molecules. Atoms in the order of the SMILES, hydrogens last

C/C(=C\C(F)F)B(O)O

Positions:
C1 1.315 0.758 0.622
C2 0.046 0.194 0.046
C3 -0.190 -1.111 -0.158
C4 0.741 -2.232 0.138
F5 1.039 -2.897 -1.015
F6 0.126 -3.136 0.954
B7 -1.078 1.210 -0.357
O8 -0.799 2.538 -0.192
O9 -2.257 0.728 -0.844
H10 1.799 1.411 -0.106
H11 2.032 0.002 0.928
H12 1.089 1.382 1.487
H13 -1.134 -1.428 -0.581
H14 1.678 -1.949 0.607
H15 -1.496 3.142 -0.448
H16 -2.908 1.388 -1.082

Double bond: C2=C3

C=CCN/C=C\C1CC1

Positions:
C1 2.506 -0.423 -0.472
C2 2.390 -1.560 0.208
C3 1.132 -2.040 0.882
N4 -0.042 -1.217 0.713
C5 -0.124 -0.007 1.377
C6 -0.949 0.996 1.040
C7 -1.869 0.909 -0.121
C8 -1.318 0.913 -1.532
C9 -2.074 2.102 -1.006
H10 3.442 -0.143 -0.932
H11 1.674 0.259 -0.574
H12 3.249 -2.216 0.307
H13 0.901 -3.046 0.524
H14 1.319 -2.144 1.954
H15 -0.419 -1.196 -0.223
H16 0.516 0.072 2.247
H17 -0.979 1.873 1.671
H18 -2.743 0.281 0.017
H19 -1.801 0.295 -2.274
H20 -0.249 1.019 -1.645
H21 -3.063 2.285 -1.396
H22 -1.500 2.986 -0.771

Double bonds: C1=C2, C5=C6

CO/C(CO)=N/CC(N)=O

Positions:
C1 -1.700 -1.041 2.190
O2 -1.978 -0.050 1.205
C3 -0.922 0.399 0.496
C4 -1.452 1.442 -0.470
O5 -0.525 2.013 -1.344
N6 0.231 -0.072 0.730
C7 1.409 0.364 0.001
C8 1.519 -0.406 -1.306
N9 2.533 -1.292 -1.388
O10 0.737 -0.235 -2.232
H11 -2.658 -1.269 2.645
H12 -1.273 -1.928 1.729
H13 -1.002 -0.660 2.931
H14 -1.874 2.245 0.135
H15 -2.287 0.971 -0.999
H16 -0.165 1.293 -1.890
H17 2.274 0.151 0.626
H18 1.406 1.424 -0.243
H19 3.114 -1.491 -0.597
H20 2.611 -1.858 -2.214

Double bonds: C3=N6, C8=O10

O[C@H](Cc1ccc(Cl)cc1)c1ccncc1

Positions:
O1 -2.734 -1.119 -1.346
C2 -1.693 -0.322 -0.803
C3 -0.491 -0.526 -1.728
C4 0.675 0.342 -1.350
C5 0.727 1.674 -1.759
C6 1.768 2.508 -1.368
C7 2.771 1.997 -0.556
Cl8 4.075 3.025 -0.063
C9 2.748 0.673 -0.138
C10 1.697 -0.143 -0.537
C11 -1.365 -0.700 0.619
C12 -1.408 -2.026 1.040
C13 -1.042 -2.328 2.345
N14 -0.640 -1.418 3.237
C15 -0.605 -0.149 2.824
C16 -0.956 0.256 1.541
H17 -3.502 -1.041 -0.776
H18 -1.973 0.737 -0.827
H19 -0.215 -1.581 -1.691
H20 -0.823 -0.305 -2.743
H21 -0.054 2.068 -2.398
H22 1.807 3.538 -1.689
H23 3.540 0.292 0.491
H24 1.670 -1.173 -0.203
H25 -1.726 -2.807 0.363
H26 -1.068 -3.353 2.694
H27 -0.282 0.580 3.556
H28 -0.900 1.302 1.268

Aromatic bonds: C4:C5, C4:C10, C5:C6, C6:C7, C7:C9, C9:C10, C11:C12, C11:C16, C12:C13, C13:N14, N14:C15, C15:C16

CC(=O)O[C@H](Cl)CCc1ccccc1

Positions:
C1 -1.062 2.110 -3.926
C2 -0.328 1.242 -2.954
O3 0.861 1.118 -2.866
O4 -1.212 0.585 -2.147
C5 -0.652 -0.316 -1.221
Cl6 -0.318 -1.874 -2.048
C7 -1.649 -0.501 -0.105
C8 -1.152 -1.421 1.011
C9 0.113 -0.914 1.653
C10 0.076 0.177 2.522
C11 1.242 0.678 3.087
C12 2.468 0.090 2.791
C13 2.517 -0.997 1.928
C14 1.347 -1.495 1.363
H15 -1.708 2.801 -3.389
H16 -0.348 2.655 -4.532
H17 -1.694 1.489 -4.556
H18 0.315 0.043 -0.885
H19 -1.848 0.494 0.300
H20 -2.578 -0.881 -0.530
H21 -0.989 -2.421 0.612
H22 -1.940 -1.497 1.761
H23 -0.877 0.635 2.763
H24 1.194 1.522 3.762
H25 3.376 0.478 3.230
H26 3.465 -1.460 1.693
H27 1.389 -2.340 0.688

Double bond: C2=O3
Aromatic bonds: C9:C10, C9:C14, C10:C11, C11:C12, C12:C13, C13:C14

N#Cc1ccc(-c2cc([SiH3])on2)cc1

Positions:
N1 0.989 4.768 -3.559
C2 0.812 3.890 -2.825
C3 0.590 2.804 -1.916
C4 0.269 1.540 -2.408
C5 0.056 0.493 -1.523
C6 0.158 0.695 -0.146
C7 -0.067 -0.416 0.787
C8 -0.404 -1.771 0.503
C9 -0.493 -2.364 1.723
Si10 -0.886 -4.107 2.262
O11 -0.228 -1.439 2.678
N12 0.038 -0.221 2.081
C13 0.480 1.967 0.338
C14 0.695 3.016 -0.538
H15 0.190 1.383 -3.474
H16 -0.193 -0.484 -1.911
H17 -0.558 -2.237 -0.453
H18 -1.142 -4.869 1.028
H19 -2.077 -4.100 3.126
H20 0.262 -4.669 2.990
H21 0.560 2.119 1.404
H22 0.945 3.999 -0.166

Triple bond: N1#C2
Aromatic bonds: C3:C4, C3:C14, C4:C5, C5:C6, C6:C13, C7:C8, C7:N12, C8:C9, C9:O11, O11:N12, C13:C14

CC(=O)C[C@H]1C[C@@H]1C

Positions:
C1 0.971 0.738 2.979
C2 0.928 0.084 1.621
O3 1.936 -0.235 1.032
C4 -0.453 -0.152 1.039
C5 -0.429 -0.689 -0.360
C6 -1.622 -0.475 -1.252
C7 -0.334 0.258 -1.515
C8 0.503 -0.104 -2.710
H9 1.993 0.768 3.344
H10 0.338 0.198 3.682
H11 0.579 1.753 2.907
H12 -1.006 0.792 1.079
H13 -0.981 -0.828 1.719
H14 0.105 -1.621 -0.481
H15 -1.892 -1.266 -1.936
H16 -2.457 0.080 -0.848
H17 -0.333 1.309 -1.251
H18 1.549 0.152 -2.546
H19 0.158 0.411 -3.607
H20 0.449 -1.177 -2.899

Double bond: C2=O3

C=CCC[C@](O)(OC)[N+](=O)[O-]

Positions:
C1 0.402 1.134 -2.745
C2 0.801 -0.023 -2.215
C3 -0.120 -1.023 -1.582
C4 0.210 -1.342 -0.122
C5 0.053 -0.179 0.842
O6 0.874 0.893 0.625
O7 0.186 -0.645 2.108
C8 0.106 0.347 3.132
N9 -1.440 0.335 0.653
O10 -1.600 1.347 -0.013
O11 -2.325 -0.352 1.126
H12 -0.640 1.423 -2.734
H13 1.107 1.814 -3.202
H14 1.855 -0.279 -2.231
H15 -1.153 -0.683 -1.676
H16 -0.051 -1.963 -2.135
H17 1.246 -1.665 -0.023
H18 -0.431 -2.144 0.240
H19 0.677 1.266 -0.244
H20 0.946 1.034 3.073
H21 -0.831 0.901 3.060
H22 0.128 -0.199 4.068

Double bonds: C1=C2, N9=O10